# Conformers of COC/C(O)=C/OC(C)=O, computed (gas phase, atoms numbered as in the SMILES, hydrogens last, ±0.1 kcal/mol)

conformer: shape | relative energy (kcal/mol)
1: C1-O2-C3-C4 -71°; O2-C3-C4-O5 -46°; C3-C4-O5-H16 16°; C4-C6-O7-C8 176°; C6-O7-C8-C9 179°; hydrogen bond O5-H···O2 2.23 Å | 0.00
2: C1-O2-C3-C4 66°; O2-C3-C4-O5 63°; C3-C4-O5-H16 -179°; C4-C6-O7-C8 -177°; C6-O7-C8-C9 -180° | 0.05
3: C1-O2-C3-C4 180°; O2-C3-C4-O5 -180°; C3-C4-O5-H16 -180°; C4-C6-O7-C8 180°; C6-O7-C8-C9 -180° | 0.39
4: C1-O2-C3-C4 -83°; O2-C3-C4-O5 171°; C3-C4-O5-H16 177°; C4-C6-O7-C8 -169°; C6-O7-C8-C9 -179° | 0.61
5: C1-O2-C3-C4 175°; O2-C3-C4-O5 -69°; C3-C4-O5-H16 178°; C4-C6-O7-C8 -177°; C6-O7-C8-C9 -179° | 0.67